Reaction enthalpies from bond strengths (computed, isolated molecules, 298.15 K, bond dissociation enthalpies in kJ/mol, from a machine-learned potential, ±2 kJ/mol)

NC(=O)c1cccc(Cl)c1 + chloromethane, CCl -> methane, C + NC(=O)c1ccc(Cl)c(Cl)c1; broken H-C in NC(=O)c1cccc(Cl)c1 480, C-Cl in chloromethane, CCl 350; formed H-C in methane, C 438, C-Cl in NC(=O)c1ccc(Cl)c(Cl)c1 404; ΔH 830 - 842 = -12 kJ/mol

NC(=O)c1cccc([N+](=O)[O-])c1 + chlorine, ClCl -> NC(=O)c1cc(Cl)cc([N+](=O)[O-])c1 + hydrogen chloride, Cl; broken C-H in NC(=O)c1cccc([N+](=O)[O-])c1 476, Cl-Cl in chlorine, ClCl 242; formed C-Cl in NC(=O)c1cc(Cl)cc([N+](=O)[O-])c1 401, H-Cl in hydrogen chloride, Cl 431; ΔH 718 - 832 = -114 kJ/mol